Calculated conformers of CC(=O)N[C@H]1C(=O)N[C@H]1c1ccc(N)cc1 (isolated molecules, atoms numbered as in the SMILES, hydrogens last, from a machine-learned potential, ±0.1 kcal/mol)

| conformer | shape | energy above the lowest (kcal/mol) |
| --- | --- | --- |
| 1 | C1-C2-N4-C5 172°; C2-N4-C5-C6 -178°; N8-C9-C10-C11 -169°; C12-C13-N14-H26 27° | 0.00 |
| 2 | C1-C2-N4-C5 178°; C2-N4-C5-C6 178°; N8-C9-C10-C11 12°; C12-C13-N14-H26 -27° | 0.28 |
| 3 | C1-C2-N4-C5 -179°; C2-N4-C5-C6 -30°; N8-C9-C10-C11 17°; C12-C13-N14-H26 -26° | 3.74 |
| 4 | C1-C2-N4-C5 -4°; C2-N4-C5-C6 180°; N8-C9-C10-C11 -147°; C12-C13-N14-H26 -157° | 3.91 |